Computed positions (Å), displacements from the relaxed shape (Å), forces (eV/Å, ±0.009) and work on the way back, half of force times distance (eV), a distorted molecule. Atoms in the order of the SMILES, hydrogens last

C1=C[C@H](C2CC2)C=C[C@@H]1C1CCC1

Positions:
C1 -0.359 -0.754 -1.285
C2 -1.130 0.414 -1.544
C3 -1.642 1.185 -0.367
C4 -1.014 2.564 -0.263
C5 -1.815 3.638 0.376
C6 -1.530 3.697 -1.193
C7 -1.502 0.386 0.989
C8 -0.847 -0.717 1.084
C9 -0.137 -1.432 -0.003
C10 1.331 -1.465 0.329
C11 2.229 -2.384 -0.585
C12 2.987 -2.773 0.637
C13 1.810 -2.265 1.471
H14 -0.017 -1.208 -2.191
H15 -1.261 0.878 -2.467
H16 -2.800 1.333 -0.555
H17 0.020 2.554 -0.050
H18 -1.375 4.422 0.929
H19 -2.803 3.468 0.700
H20 -0.876 4.445 -1.541
H21 -2.404 3.406 -1.706
H22 -1.940 0.906 1.847
H23 -0.851 -1.092 2.113
H24 -0.503 -2.404 -0.050
H25 1.809 -0.575 0.372
H26 1.677 -3.208 -1.006
H27 2.739 -1.933 -1.411
H28 3.809 -2.138 0.681
H29 3.364 -3.868 0.646
H30 1.957 -1.873 2.434
H31 1.113 -3.233 1.629

Displacements:
C1 0.053 -0.015 0.039
C2 -0.055 0.005 -0.074
C3 0.024 0.000 -0.036
C4 0.035 -0.004 -0.017
C5 0.029 -0.055 0.027
C6 0.038 0.035 -0.061
C7 0.022 -0.075 0.014
C8 0.013 -0.031 -0.037
C9 0.029 -0.032 -0.003
C10 -0.001 0.040 0.053
C11 0.028 0.015 0.052
C12 -0.027 0.023 0.023
C13 -0.003 0.087 -0.004
H14 -0.017 0.023 0.007
H15 -0.070 0.039 -0.010
H16 -0.064 -0.005 -0.025
H17 0.005 -0.013 -0.002
H18 -0.048 -0.007 -0.016
H19 0.048 -0.002 0.027
H20 -0.012 0.069 -0.010
H21 -0.012 -0.013 0.082
H22 0.041 -0.023 0.008
H23 -0.065 0.048 0.010
H24 0.039 0.026 -0.003
H25 0.052 -0.075 0.041
H26 0.059 0.035 0.003
H27 0.014 0.000 0.058
H28 -0.056 -0.007 -0.074
H29 0.012 -0.041 -0.052
H30 -0.054 -0.028 0.017
H31 -0.016 -0.050 -0.022

Forces:
C1 -2.602 3.350 -2.658
C2 2.483 -3.228 3.782
C3 -2.227 -0.470 0.664
C4 -1.283 0.510 -0.537
C5 0.691 0.546 -1.870
C6 -0.410 -1.844 3.385
C7 -1.479 4.038 -2.200
C8 0.459 -1.870 1.846
C9 0.405 2.555 0.796
C10 -0.534 -3.036 -1.952
C11 -1.335 0.399 -0.734
C12 0.580 -2.490 0.006
C13 -1.365 -4.755 0.987
H14 0.511 -0.564 -0.265
H15 0.038 0.193 -1.607
H16 1.935 -0.034 0.468
H17 1.006 -0.010 0.114
H18 0.817 0.452 0.535
H19 -0.996 -0.498 -0.006
H20 0.488 0.567 -0.412
H21 -0.525 0.035 -1.021
H22 0.132 -0.388 -0.231
H23 0.458 -0.525 -0.439
H24 -0.454 -2.038 -0.156
H25 0.891 3.331 -0.075
H26 -0.528 -0.347 0.016
H27 0.487 0.444 -0.350
H28 1.646 1.003 0.568
H29 -0.726 1.762 0.474
H30 0.285 0.803 1.164
H31 1.154 2.108 -0.292

Work:
C1 0.146
C2 0.216
C3 0.039
C4 0.019
C5 0.030
C6 0.143
C7 0.183
C8 0.002
C9 0.036
C10 0.112
C11 0.035
C12 0.036
C13 0.207
H14 0.012
H15 -0.010
H16 0.068
H17 -0.002
H18 0.025
H19 0.023
H20 -0.019
H21 0.039
H22 -0.006
H23 0.030
H24 0.035
H25 0.103
H26 0.022
H27 0.007
H28 0.071
H29 0.053
H30 0.009
H31 0.059

Sum of the work: 1.722 eV. Energy above the relaxed shape: 1.761 eV